Computed conformers of C#C[C@@H](CO[C@@]1(CN)C[C@@H](S)CCS1)[Si](C)(C)C (gas phase, atoms numbered as in the SMILES, hydrogens last, machine-learned potential, ±0.4 kJ/mol):

| conformer | shape | energy above the lowest (kJ/mol) |
| --- | --- | --- |
| 1 | C2-C3-C4-O5 72°; C3-C4-O5-C6 -170°; C4-O5-C6-C7 63°; O5-C6-C7-N8 54°; C6-C7-N8-H25 68°; O5 on C6 equatorial; C7 on C6 axial; S11 on C10 equatorial | 0.00 |
| 2 | C2-C3-C4-O5 -69°; C3-C4-O5-C6 164°; C4-O5-C6-C7 56°; O5-C6-C7-N8 58°; C6-C7-N8-H25 -55°; O5 on C6 axial; C7 on C6 equatorial; S11 on C10 axial | 2.54 |
| 3 | C2-C3-C4-O5 -66°; C3-C4-O5-C6 169°; C4-O5-C6-C7 -60°; O5-C6-C7-N8 -49°; C6-C7-N8-H25 48°; O5 on C6 axial; C7 on C6 equatorial; S11 on C10 axial | 4.81 |
| 4 | C2-C3-C4-O5 -66°; C3-C4-O5-C6 -170°; C4-O5-C6-C7 -173°; O5-C6-C7-N8 64°; C6-C7-N8-H25 68°; O5 on C6 equatorial; C7 on C6 axial; S11 on C10 equatorial | 5.22 |
| 5 | C2-C3-C4-O5 -65°; C3-C4-O5-C6 157°; C4-O5-C6-C7 173°; O5-C6-C7-N8 69°; C6-C7-N8-H25 -179°; O5 on C6 equatorial; C7 on C6 axial; S11 on C10 equatorial | 5.85 |